# Conformers (computed, gas phase, atoms numbered as in the SMILES, hydrogens last, from a machine-learned potential, ±0.4 kJ/mol)

## O=C=C(Br)CCCO

{"conformer": "1", "shape": "C2-C3-C5-C6 -113°; C3-C5-C6-C7 59°; C5-C6-C7-O8 57°; C6-C7-O8-H15 -176°", "delta_e_kj_per_mol": 0.00}
{"conformer": "2", "shape": "C2-C3-C5-C6 -115°; C3-C5-C6-C7 -177°; C5-C6-C7-O8 -61°; C6-C7-O8-H15 180°", "delta_e_kj_per_mol": 3.88}
{"conformer": "3", "shape": "C2-C3-C5-C6 -113°; C3-C5-C6-C7 -178°; C5-C6-C7-O8 62°; C6-C7-O8-H15 178°", "delta_e_kj_per_mol": 6.10}
{"conformer": "4", "shape": "C2-C3-C5-C6 -112°; C3-C5-C6-C7 -173°; C5-C6-C7-O8 62°; C6-C7-O8-H15 66°", "delta_e_kj_per_mol": 6.50}
{"conformer": "5", "shape": "C2-C3-C5-C6 119°; C3-C5-C6-C7 -63°; C5-C6-C7-O8 -177°; C6-C7-O8-H15 -67°", "delta_e_kj_per_mol": 7.54}

## O=C=C(Br)CCCl

{"conformer": "1", "shape": "C2-C3-C5-C6 -108°; C3-C5-C6-Cl7 65°", "delta_e_kj_per_mol": 0.00}
{"conformer": "2", "shape": "C2-C3-C5-C6 -111°; C3-C5-C6-Cl7 -177°", "delta_e_kj_per_mol": 1.36}
{"conformer": "3", "shape": "C2-C3-C5-C6 -92°; C3-C5-C6-Cl7 -66°", "delta_e_kj_per_mol": 10.87}

## O=C=C(Br)CCO

{"conformer": "1", "shape": "C2-C3-C5-C6 -103°; C3-C5-C6-O7 67°; C5-C6-O7-H12 -168°", "delta_e_kj_per_mol": 0.00}
{"conformer": "2", "shape": "C2-C3-C5-C6 -111°; C3-C5-C6-O7 -177°; C5-C6-O7-H12 177°", "delta_e_kj_per_mol": 1.59}
{"conformer": "3", "shape": "C2-C3-C5-C6 -111°; C3-C5-C6-O7 -178°; C5-C6-O7-H12 74°", "delta_e_kj_per_mol": 2.48}
{"conformer": "4", "shape": "C2-C3-C5-C6 -106°; C3-C5-C6-O7 63°; C5-C6-O7-H12 71°", "delta_e_kj_per_mol": 2.92}
{"conformer": "5", "shape": "C2-C3-C5-C6 -110°; C3-C5-C6-O7 -174°; C5-C6-O7-H12 -70°", "delta_e_kj_per_mol": 3.00}